Geometry and vibrations, calculated (isolated molecules, Å, at the energy minimum):

CP(C)[C@@H]1C(=O)NC(=O)[C@@H]1[N+](=O)[O-], C6H9N2O4P:

22
CP(C)[C@@H]1C(=O)NC(=O)[C@@H]1[N+](=O)[O-] C6H9N2O4P
C -1.711 1.382 -1.482
H 2.781 -2.084 0.931
O -2.684 2.043 -1.720
H -0.636 -1.154 -0.427
H -0.736 1.264 -3.335
H 2.531 -1.581 -0.749
C -0.176 -0.160 -0.395
O -0.060 2.817 0.061
H -2.128 0.465 0.460
C 2.035 -1.777 0.198
H 1.014 -1.247 2.995
H -0.274 -1.834 1.928
P 1.247 -0.242 0.817
C -1.289 0.851 -0.107
N -0.770 2.034 0.668
O 1.193 -0.254 -2.427
O -1.073 2.103 1.847
H -0.363 -0.205 2.648
C 0.234 0.153 -1.828
H 1.314 -2.586 0.069
N -0.752 0.964 -2.373
C 0.303 -0.955 2.223

Harmonic vibrations (cm^-1): 45, 51, 78, 124, 134, 150, 184, 196, 220, 231, 240, 278, 307, 360, 441, 532, 561, 590, 636, 655, 686, 702, 730, 758, 785, 826, 842, 886, 907, 923, 947, 974, 980, 1064, 1161, 1201, 1244, 1288, 1307, 1322, 1337, 1351, 1380, 1395, 1465, 1470, 1476, 1487, 1623, 1809, 1854, 3024, 3028, 3031, 3114, 3114, 3136, 3157, 3169, 3624
Zero-point energy: 422.2 kJ/mol
Entropy at 298.15 K (vibrations below 60 cm^-1 counted as 60): 480.3 J/(mol K)
Rotational constants (GHz): 0.992, 0.678, 0.473

CP(C)[C@@H]1C(=O)NC(=O)[C@H]1[N+](=O)[O-], C6H9N2O4P:

22
CP(C)[C@@H]1C(=O)NC(=O)[C@H]1[N+](=O)[O-] C6H9N2O4P
O -0.363 -0.514 -3.178
C 1.436 -0.672 0.987
H -1.793 1.433 -1.289
H -1.987 -0.485 2.068
H 0.562 1.002 -1.613
N 2.566 -0.507 0.197
O 1.449 -1.027 2.135
H -0.639 0.133 3.044
O 0.591 -2.130 -2.080
O 3.122 0.012 -1.979
H -2.805 1.921 0.065
C 0.797 0.012 -1.233
C 2.316 -0.153 -1.106
C -1.414 0.405 2.332
H -2.080 1.131 2.799
C -2.094 1.168 -0.276
N 0.303 -0.957 -2.260
P -0.653 1.184 0.862
H 3.496 -0.688 0.542
H -0.448 -1.161 0.125
C 0.226 -0.303 0.150
H -2.590 0.197 -0.293

Harmonic vibrations (cm^-1): 14, 38, 59, 114, 133, 140, 168, 188, 208, 226, 253, 274, 290, 362, 455, 537, 562, 613, 644, 661, 689, 706, 727, 737, 796, 831, 839, 882, 904, 936, 967, 974, 981, 1087, 1135, 1203, 1244, 1290, 1319, 1326, 1340, 1357, 1382, 1400, 1464, 1466, 1477, 1480, 1623, 1808, 1855, 3028, 3033, 3074, 3118, 3120, 3127, 3132, 3150, 3622
Zero-point energy: 422.1 kJ/mol
Entropy at 298.15 K (vibrations below 60 cm^-1 counted as 60): 485.5 J/(mol K)
Rotational constants (GHz): 0.946, 0.624, 0.458

C(=N/c1nnc[nH]1)/C1CCNCC1, C8H13N5:

26
C(=N/c1nnc[nH]1)/C1CCNCC1 C8H13N5
N -0.193 0.804 3.604
H -0.614 -0.709 -2.615
C -1.249 -1.138 -0.025
H 1.421 -1.060 0.556
C -1.361 0.526 4.120
H 2.574 0.888 -2.931
N -2.081 -0.252 3.273
H -1.654 -1.850 -0.744
H -2.995 -0.648 3.396
C -0.213 -0.201 -0.556
H 1.157 -1.806 -1.034
H 0.377 1.305 -3.606
N -1.731 -1.241 1.157
C 1.172 -0.861 -0.485
H 2.284 0.968 -0.499
C 2.212 0.054 -1.108
C -1.281 -0.428 2.184
H -0.182 0.690 0.074
H 0.610 2.009 -1.999
H -1.481 0.724 -2.049
N -0.137 0.194 2.366
H 3.188 -0.430 -1.101
H -1.717 0.865 5.076
C -0.529 0.191 -2.000
N 1.845 0.343 -2.491
C 0.581 1.064 -2.563

Harmonic vibrations (cm^-1): 33, 58, 78, 139, 182, 251, 258, 299, 336, 425, 432, 459, 523, 559, 574, 623, 678, 723, 754, 801, 828, 838, 867, 906, 919, 964, 970, 1003, 1007, 1037, 1053, 1069, 1104, 1115, 1121, 1174, 1179, 1183, 1230, 1234, 1274, 1313, 1323, 1335, 1357, 1358, 1370, 1398, 1430, 1431, 1438, 1473, 1488, 1489, 1505, 1514, 1522, 1551, 1695, 2938, 2951, 3029, 3035, 3062, 3082, 3085, 3087, 3096, 3109, 3279, 3537, 3672
Zero-point energy: 581.5 kJ/mol
Entropy at 298.15 K (vibrations below 60 cm^-1 counted as 60): 437.4 J/(mol K)
Rotational constants (GHz): 1.893, 0.428, 0.388

CNc1cnsc1C(=O)NC=O, C6H7N3O2S:

19
CNc1cnsc1C(=O)NC=O C6H7N3O2S
H 2.073 2.292 0.684
H -1.631 -0.554 0.461
C 0.036 -0.878 -0.598
H 0.457 -2.505 -2.067
H -1.427 -3.238 -0.672
C 0.827 3.268 1.967
S 2.287 0.223 -0.998
N 1.986 -1.135 -1.860
H -2.897 -2.382 -0.221
O -0.819 1.123 1.286
H -0.181 3.171 2.379
C 0.293 1.202 0.782
O 1.593 4.163 2.223
H -2.172 -2.101 -1.809
C -1.956 -2.289 -0.755
N -1.194 -1.219 -0.157
C 0.775 0.225 -0.176
N 1.155 2.242 1.098
C 0.794 -1.609 -1.567

Harmonic vibrations (cm^-1): 36, 62, 94, 102, 138, 168, 178, 197, 268, 279, 324, 412, 467, 495, 534, 548, 610, 649, 667, 723, 776, 802, 870, 884, 996, 1049, 1097, 1133, 1161, 1181, 1213, 1247, 1285, 1381, 1405, 1450, 1472, 1493, 1501, 1520, 1532, 1634, 1711, 1787, 3020, 3081, 3088, 3152, 3215, 3592, 3598
Zero-point energy: 360.5 kJ/mol
Entropy at 298.15 K (vibrations below 60 cm^-1 counted as 60): 457.2 J/(mol K)
Rotational constants (GHz): 1.400, 0.534, 0.387

C[Si](C)(C)COCS, C5H14OSSi:

22
C[Si](C)(C)COCS C5H14OSSi
S 2.832 -2.141 1.546
H -1.700 2.631 -0.566
H -2.939 -0.769 -0.687
H 0.916 -0.181 -2.426
H 1.099 -1.341 2.919
H -0.487 2.405 0.696
O 1.095 -0.060 1.302
H 1.450 1.193 -1.457
Si -0.725 0.354 -0.650
C 1.787 -0.823 2.244
C -2.157 -0.565 -1.420
C 0.582 0.728 -1.925
H 2.412 -0.141 2.811
H -1.837 -1.519 -1.843
C -1.310 1.924 0.167
H 0.417 -1.688 0.207
C 0.031 -0.769 0.665
H -2.101 1.721 0.891
H -0.713 -1.069 1.416
H 3.749 -1.320 1.023
H 0.202 1.411 -2.687
H -2.603 0.020 -2.226

Harmonic vibrations (cm^-1): 30, 47, 95, 131, 137, 154, 157, 187, 194, 209, 235, 250, 302, 315, 455, 619, 678, 681, 692, 698, 716, 720, 779, 812, 829, 867, 886, 889, 958, 1073, 1130, 1240, 1277, 1287, 1289, 1295, 1338, 1347, 1457, 1461, 1462, 1467, 1471, 1477, 1479, 1484, 2708, 2969, 3020, 3027, 3028, 3030, 3030, 3109, 3110, 3112, 3113, 3118, 3119, 3141
Zero-point energy: 474.9 kJ/mol
Entropy at 298.15 K (vibrations below 60 cm^-1 counted as 60): 469.2 J/(mol K)
Rotational constants (GHz): 2.462, 0.617, 0.594

CS(=O)(=O)CO[SiH3], C2H8O3SSi:

15
CS(=O)(=O)CO[SiH3] C2H8O3SSi
H 0.465 -1.728 0.921
C 0.599 -0.645 0.829
O -0.488 0.090 1.282
Si -2.076 -0.287 0.974
H 0.398 1.879 -0.614
H 2.163 1.535 -0.561
O -0.394 -0.645 -1.563
H 1.502 -0.342 1.357
S 0.870 -0.400 -0.925
C 1.220 1.323 -1.057
H 1.292 1.531 -2.122
O 2.034 -1.150 -1.293
H -2.794 0.077 2.206
H -2.183 -1.734 0.716
H -2.608 0.496 -0.149

Harmonic vibrations (cm^-1): 59, 86, 170, 185, 194, 237, 293, 330, 394, 456, 521, 697, 719, 740, 759, 794, 944, 957, 971, 980, 997, 1006, 1164, 1197, 1271, 1338, 1357, 1381, 1458, 1465, 1477, 2270, 2277, 2292, 3030, 3064, 3118, 3172, 3179
Zero-point energy: 281.1 kJ/mol
Entropy at 298.15 K (vibrations below 60 cm^-1 counted as 60): 391.2 J/(mol K)
Rotational constants (GHz): 3.661, 1.162, 1.139